**Bonds broken and formed, calculated (gas phase, 298.15 K, bond dissociation enthalpies in kcal/mol, from a machine-learned potential, ±0.5 kcal/mol)**

CC(C)C(=S)CS(C)(=O)=O + chlorine, ClCl → CS(=O)(=O)CC(=S)Cl + CC(C)Cl
Broken: C-C in CC(C)C(=S)CS(C)(=O)=O 84.7, Cl-Cl in chlorine, ClCl 57.8
Formed: C-Cl in CS(=O)(=O)CC(=S)Cl 77.3, C-Cl in CC(C)Cl 85.3
ΔH = 142.5 - 162.6 = -20.1 kcal/mol

O=C1C(B(O)O)CCC1C1CO1 + hydrogen sulfide, S → mercaptooxirane, SC1CO1 + O=C1CCCC1B(O)O
Broken: C-C in O=C1C(B(O)O)CCC1C1CO1 87.0, S-H in hydrogen sulfide, S 90.9
Formed: C-S in mercaptooxirane, SC1CO1 79.0, C-H in O=C1CCCC1B(O)O 91.6
ΔH = 177.9 - 170.6 = 7.3 kcal/mol

CC(C)(C)c1nn[nH]n1 + hydrogen chloride, Cl → chloromethane, CCl + CC(C)c1nn[nH]n1
Broken: C-C in CC(C)(C)c1nn[nH]n1 77.7, Cl-H in hydrogen chloride, Cl 103.0
Formed: C-Cl in chloromethane, CCl 83.6, C-H in CC(C)c1nn[nH]n1 87.8
ΔH = 180.7 - 171.4 = 9.3 kcal/mol

CC(C)(O)CS + hydrogen, [H][H] → CC(O)CS + methane, C
Broken: C-C in CC(C)(O)CS 85.3, H-H in hydrogen, [H][H] 104.1
Formed: C-H in CC(O)CS 93.4, C-H in methane, C 104.7
ΔH = 189.4 - 198.1 = -8.7 kcal/mol